Bonds broken and formed (computed, isolated molecules, 298.15 K, bond dissociation enthalpies in kJ/mol, from a machine-learned potential, ±2 kJ/mol)

NC=COCOC(F)(F)F + O → OC(F)(F)F + NC=COCO: ΔH 15 kJ/mol
  broken: C-O in NC=COCOC(F)(F)F 425, O-H in O 496
  formed: C-O in OC(F)(F)F 480, O-H in NC=COCO 426